Electron affinities of radicals, calculated (gas phase, 298.15 K, from a machine-learned potential, ±0.02 eV)

| radical | anion | electron affinity (eV) |
| --- | --- | --- |
| C[Si](C)(C)C=C=CC([NH])=O | C[Si](C)(C)C=C=CC([NH-])=O | 2.950 |
| O=C([CH]C(=O)C1CO1)OC(F)(F)F | O=C([CH-]C(=O)C1CO1)OC(F)(F)F | 3.582 |
| O=C(CC(=O)[C]1CO1)OC(F)(F)F | O=C(CC(=O)[C-]1CO1)OC(F)(F)F | 2.089 |
| [C]#CC1CC(CC)C(=O)O1 | [C-]#CC1CC(CC)C(=O)O1 | 3.536 |
| C#CC1C[C](CC)C(=O)O1 | C#CC1C[C-](CC)C(=O)O1 | 1.829 |
| NC[N]S(=O)(=O)CS | NC[N-]S(=O)(=O)CS | 3.339 |
| NCNS(=O)(=O)[CH]S | NCNS(=O)(=O)[CH-]S | 2.260 |
| NCNS(=O)(=O)C[S] | NCNS(=O)(=O)C[S-] | 3.024 |
| C=CC([O])CCO | C=CC([O-])CCO | 2.738 |
| C=CC(O)CC[O] | C=CC(O)CC[O-] | 2.696 |
| CC(C)(C)C1[CH]C(=O)N(c2ccccc2)C1 | CC(C)(C)C1[CH-]C(=O)N(c2ccccc2)C1 | 1.916 |
| CSC[N]S(=O)(=O)COC(C)=O | CSC[N-]S(=O)(=O)COC(C)=O | 3.417 |
| CSCNS(=O)(=O)[CH]OC(C)=O | CSCNS(=O)(=O)[CH-]OC(C)=O | 2.344 |
| [CH2]C(=O)OCS(=O)(=O)NCSC | [CH2-]C(=O)OCS(=O)(=O)NCSC | 2.682 |
| CSC(=O)[CH]S | CSC(=O)[CH-]S | 1.957 |
| CSC(=O)C[S] | CSC(=O)C[S-] | 2.559 |